**Calculated electron affinities of radicals (isolated molecules, 298.15 K, from a machine-learned potential, ±3 kJ/mol)**

radical: anion, electron affinity (kJ/mol)
CN(C)c1cccc(S(=O)(=O)N[CH]C(=O)O)c1: CN(C)c1cccc(S(=O)(=O)N[CH-]C(=O)O)c1, 215
CN(C)CNS(=O)(=O)c1cccc(C[O])c1: CN(C)CNS(=O)(=O)c1cccc(C[O-])c1, 256
[CH2]S(=O)(=O)c1cccc(S(=O)(=O)NCN(C)C)c1: [CH2-]S(=O)(=O)c1cccc(S(=O)(=O)NCN(C)C)c1, 266
CN(C)CNS(=O)(=O)c1cccc([S])c1: CN(C)CNS(=O)(=O)c1cccc([S-])c1, 281
CN(C)CNS(=O)(=O)c1cccc([O])c1: CN(C)CNS(=O)(=O)c1cccc([O-])c1, 286
CN(C)c1cccc(S(=O)(=O)[N]CC(C)(C)C)c1: CN(C)c1cccc(S(=O)(=O)[N-]CC(C)(C)C)c1, 296
CN(C)c1cccc(S(=O)(=O)[N]CCN)c1: CN(C)c1cccc(S(=O)(=O)[N-]CCN)c1, 312
CN(C)c1cccc(S(=O)(=O)[N]CN)c1: CN(C)c1cccc(S(=O)(=O)[N-]CN)c1, 313
CN(C)C[N]S(=O)(=O)c1cccc(O)c1: CN(C)C[N-]S(=O)(=O)c1cccc(O)c1, 316
CN(C)C[N]S(=O)(=O)c1cccc(CO)c1: CN(C)C[N-]S(=O)(=O)c1cccc(CO)c1, 320
CCc1cccc(S(=O)(=O)[N]CSC)c1: CCc1cccc(S(=O)(=O)[N-]CSC)c1, 327
CN(C)C[N]S(=O)(=O)c1cccc(S)c1: CN(C)C[N-]S(=O)(=O)c1cccc(S)c1, 328
CN(C)C[N]S(=O)(=O)c1cccc(C(F)(F)F)c1: CN(C)C[N-]S(=O)(=O)c1cccc(C(F)(F)F)c1, 342
CN(C)C[N]S(=O)(=O)c1cccc(S(C)(=O)=O)c1: CN(C)C[N-]S(=O)(=O)c1cccc(S(C)(=O)=O)c1, 353
CN(C)C[N]S(=O)(=O)c1cccc([N+](=O)[O-])c1: CN(C)C[N-]S(=O)(=O)c1cccc([N+](=O)[O-])c1, 353
CN(C)c1cccc(S(=O)(=O)[N]CC(=O)O)c1: CN(C)c1cccc(S(=O)(=O)[N-]CC(=O)O)c1, 368
CN(C)c1cccc(S(=O)(=O)NCC([O])=O)c1: CN(C)c1cccc(S(=O)(=O)NCC(=O)[O-])c1, 422